Heats of reaction, calculated (isolated molecules, 298.15 K, ±2 kJ/mol):

reaction	type	reaction enthalpy (kJ/mol)	Gibbs energy of reaction (kJ/mol)
CC(Cl)OC(F)(F)F + ClCl → FC(F)(F)OC(Cl)CCl + Cl	chlorination of a saturated carbon	-105	-103
CC(Cl)OC(F)(F)F + O → CC(O)OC(F)(F)F + Cl	exchange of chlorine for hydroxyl	-12	-10
CC(Cl)OC(F)(F)F → C=COC(F)(F)F + Cl	loss of hydrogen chloride	69	22
CC(Cl)OC(F)(F)F + C → CC + FC(F)(F)OCCl	exchange of groups with methane	35	30
CC(Cl)OC(F)(F)F + ClCl → CC(Cl)(Cl)OC(F)(F)F + Cl	chlorination of a saturated carbon	-97	-92
CC(Cl)S(C)(=O)=O + ClCl → CC(Cl)S(=O)(=O)CCl + Cl	chlorination of a saturated carbon	-95	-92
CC(Cl)S(C)(=O)=O + C → CC + CS(=O)(=O)CCl	exchange of groups with methane	30	25
CC(Cl)S(C)(=O)=O + O → CC(O)S(C)(=O)=O + Cl	exchange of chlorine for hydroxyl	2	5
CC(Cl)S(C)(=O)=O → C=CS(C)(=O)=O + Cl	loss of hydrogen chloride	69	25
CC(Cl)S(C)(=O)=O + ClCl → CC(Cl)(Cl)S(C)(=O)=O + Cl	chlorination of a saturated carbon	-105	-101